Bond lengths and angles of CC(C)[C@@H]1C[C@H]2CC[C@@H]2S1, computed (isolated molecules, atoms numbered as in the SMILES, hydrogens last)

bond: length (Å)
C1-C2: 1.523
C2-C3: 1.524
C2-C4: 1.532
C4-C5: 1.566
C5-C6: 1.509
C6-C7: 1.550
C7-C8: 1.565
C8-C9: 1.544
C9-S10: 1.798
S10-C4: 1.878
C9-C6: 1.508

angle: value (degrees)
C1-C2-C3: 110.5
C1-C2-C4: 113.9
C3-C2-C4: 110.9
C2-C4-C5: 114.0
C2-C4-S10: 111.3
C5-C4-S10: 109.4
C4-C5-C6: 104.1
C5-C6-C7: 137.4
C5-C6-C9: 106.0
C7-C6-C9: 87.0
C6-C7-C8: 85.6
C7-C8-C9: 85.2
C8-C9-S10: 136.1
C8-C9-C6: 87.8